Bond dissociation enthalpies of O=P(O)(O)OCO (calculated, gas phase, 298.15 K, ±0.019 eV)

bond: radicals formed, bond dissociation enthalpy (eV)
O-P: O=[P](O)OCO + [OH] (hydroxyl radical), 5.393
O-P: O=[P](O)O + [O]CO, 4.888
C-O: [O]P(=O)(O)O + [CH2]O, 4.237
C-O: [CH2]OP(=O)(O)O + [OH] (hydroxyl radical), 4.445
O-H: [O]P(=O)(O)OCO + [H] (hydrogen atom), 5.054
C-H: O=P(O)(O)O[CH]O + [H] (hydrogen atom), 4.204
O-H: [O]COP(=O)(O)O + [H] (hydrogen atom), 4.656